Interaction energies (computed, isolated molecules, molecules kept rigid in the shapes that they have in contact, zero with the same shapes far apart, ±0.1 kcal/mol)

**N and Oc1ccccn1, N···H**

distance (Å),interaction energy (kcal/mol)
1.39,-3.1
1.59,-9.5
1.79,-10.9
1.99,-10.1
2.19,-8.7
2.49,-6.4
2.79,-4.5
3.29,-2.4
3.79,-1.3
4.79,-0.4
5.79,-0.1
7.79,0.0

**N=CCC1CC1 and C#N, N···H**

distance (Å),interaction energy (kcal/mol)
1.65,-3.7
1.85,-6.9
2.05,-7.6
2.25,-7.2
2.45,-6.4
2.75,-5.1
3.05,-4.0
3.55,-2.7
4.05,-1.8
5.05,-1.0
6.05,-0.6
8.05,-0.3

**C=C(O)C1CC1 and N, H···N**

distance (Å),interaction energy (kcal/mol)
1.49,-3.0
1.69,-7.6
1.89,-8.6
2.09,-8.1
2.29,-7.0
2.59,-5.4
2.89,-4.0
3.39,-2.4
3.89,-1.5
4.89,-0.7
5.89,-0.3
7.89,-0.1